Relaxed molecules: computed positions (Å); atoms in the order of the SMILES, hydrogens last

atom x y z
C1 0.897 3.448 -0.128
P2 0.815 2.520 -1.709
C3 1.319 0.859 -1.121
C4 -1.010 2.286 -1.822
O5 -1.616 1.767 -0.618
C6 -1.914 0.474 -0.631
O7 -1.786 -0.286 -1.554
O8 -2.405 0.173 0.582
C9 -2.668 -1.203 0.839
O10 -1.751 -1.698 1.759
C11 -0.449 -1.856 1.325
C12 0.546 -1.418 2.191
C13 1.881 -1.605 1.855
C14 2.222 -2.216 0.653
C15 1.218 -2.647 -0.207
C16 -0.122 -2.473 0.123
H17 1.942 3.558 0.159
H18 0.479 4.444 -0.264
H19 0.358 2.938 0.668
H20 0.807 0.560 -0.205
H21 1.123 0.117 -1.894
H22 2.391 0.872 -0.925
H23 -1.479 3.254 -1.988
H24 -1.243 1.626 -2.655
H25 -2.667 -1.743 -0.104
H26 -3.633 -1.247 1.329
H27 0.255 -0.944 3.116
H28 2.653 -1.265 2.530
H29 3.260 -2.357 0.389
H30 1.473 -3.126 -1.141
H31 -0.893 -2.810 -0.554

Bonds of each atom but hydrogen, with their lengths:
C1: P2 1.835, H17 1.089, H18 1.089, H19 1.088
P2: C1 1.835, C3 1.833, C4 1.843
C3: P2 1.833, H20 1.091, H21 1.089, H22 1.090
C4: P2 1.843, O5 1.444, H23 1.088, H24 1.088
O5: C4 1.444, C6 1.327
C6: O5 1.327, O7 1.202, O8 1.343
O7: C6 1.202
O8: C6 1.343, C9 1.424
C9: O8 1.424, O10 1.390, H25 1.087, H26 1.083
O10: C9 1.390, C11 1.381
C11: O10 1.381, C12 1.390, C16 1.390
C12: C11 1.390, C13 1.389, H27 1.079
C13: C12 1.389, C14 1.391, H28 1.080
C14: C13 1.391, C15 1.390, H29 1.080
C15: C14 1.390, C16 1.391, H30 1.080
C16: C11 1.390, C15 1.391, H31 1.080

Double bond: C6=O7
Aromatic bonds: C11:C12, C11:C16, C12:C13, C13:C14, C14:C15, C15:C16

SMILES: CP(C)COC(=O)OCOc1ccccc1

atom x y z
C1 -2.752 0.750 -2.125
C2 -1.322 0.796 -1.674
O3 -0.700 1.827 -1.555
C4 -0.660 -0.540 -1.368
C5 0.523 -0.322 -0.468
O6 1.672 -0.510 -0.783
C7 0.194 0.196 0.937
O8 -0.954 0.373 1.263
C9 1.378 0.449 1.834
C10 2.049 -0.858 2.166
O11 1.529 -1.936 2.058
O12 3.293 -0.676 2.633
H13 -3.059 1.727 -2.484
H14 -2.887 -0.002 -2.903
H15 -3.373 0.459 -1.276
H16 -0.316 -0.988 -2.301
H17 -1.378 -1.211 -0.897
H18 2.093 1.109 1.348
H19 1.028 0.912 2.756
H20 3.640 -1.553 2.838

Bonds of each atom but hydrogen, with their lengths:
C1: C2 1.500, H13 1.085, H14 1.090, H15 1.091
C2: C1 1.500, O3 1.210, C4 1.522
O3: C2 1.210
C4: C2 1.522, C5 1.502, H16 1.091, H17 1.090
C5: C4 1.502, O6 1.206, C7 1.533
O6: C5 1.206
C7: C5 1.533, O8 1.206, C9 1.507
O8: C7 1.206
C9: C7 1.507, C10 1.506, H18 1.088, H19 1.089
C10: C9 1.506, O11 1.202, O12 1.341
O11: C10 1.202
O12: C10 1.341, H20 0.965

Double bonds: C2=O3, C5=O6, C7=O8, C10=O11

SMILES: CC(=O)CC(=O)C(=O)CC(=O)O

atom x y z
C1 0.826 -0.699 -0.866
C2 0.502 0.225 0.037
C3 -0.864 0.399 0.617
H4 0.090 -1.399 -1.241
H5 1.832 -0.781 -1.252
H6 1.270 0.907 0.385
H7 -1.254 1.395 0.409
H8 -1.559 -0.333 0.209
H9 -0.844 0.286 1.702

Bonds of each atom but hydrogen, with their lengths:
C1: C2 1.332, H4 1.083, H5 1.081
C2: C1 1.332, C3 1.494, H6 1.084
C3: C2 1.494, H7 1.090, H8 1.089, H9 1.091

Double bond: C1=C2

SMILES: C=CC

atom x y z
C1 3.673 1.432 -1.524
S2 2.097 0.584 -1.385
O3 2.192 -0.619 -2.248
C4 2.363 -0.044 0.316
Cl5 2.215 1.326 1.438
C6 1.382 -1.169 0.620
C7 -0.070 -0.780 0.532
C8 -0.749 -0.307 1.656
C9 -2.082 0.062 1.574
C10 -2.750 -0.037 0.357
C11 -4.200 0.338 0.294
F12 -4.444 1.482 0.947
F13 -4.978 -0.598 0.859
F14 -4.629 0.497 -0.961
C15 -2.090 -0.510 -0.770
C16 -0.754 -0.882 -0.679
H17 4.468 0.696 -1.421
H18 3.741 2.208 -0.767
H19 3.697 1.872 -2.518
H20 3.387 -0.410 0.374
H21 1.613 -1.542 1.618
H22 1.598 -1.963 -0.095
H23 -0.227 -0.229 2.600
H24 -2.603 0.428 2.448
H25 -2.614 -0.587 -1.711
H26 -0.235 -1.248 -1.555

Bonds of each atom but hydrogen, with their lengths:
C1: S2 1.795, H17 1.088, H18 1.086, H19 1.087
S2: C1 1.795, O3 1.484, C4 1.833
O3: S2 1.484
C4: S2 1.833, Cl5 1.777, C6 1.523, H20 1.089
Cl5: C4 1.777
C6: C4 1.523, C7 1.506, H21 1.090, H22 1.090
C7: C6 1.506, C8 1.396, C16 1.395
C8: C7 1.396, C9 1.386, H23 1.082
C9: C8 1.386, C10 1.392, H24 1.081
C10: C9 1.392, C11 1.499, C15 1.389
C11: C10 1.499, F12 1.340, F13 1.342, F14 1.336
F12: C11 1.340
F13: C11 1.342
F14: C11 1.336
C15: C10 1.389, C16 1.390, H25 1.080
C16: C7 1.395, C15 1.390, H26 1.082

Double bond: S2=O3
Aromatic bonds: C7:C8, C7:C16, C8:C9, C9:C10, C10:C15, C15:C16

C4 [C@@H]: H20, Cl5, C6 clockwise seen from S2

SMILES: C[S@@](=O)[C@@H](Cl)Cc1ccc(C(F)(F)F)cc1

atom x y z
C1 1.627 -2.311 -0.560
S2 0.243 -1.250 -0.151
O3 -0.142 -1.619 1.249
C4 1.168 0.251 -0.095
C5 0.609 1.453 -0.335
C6 -0.775 1.813 -0.578
C7 -1.886 1.423 0.094
N8 -2.018 0.596 1.164
H9 2.043 -2.004 -1.517
H10 2.365 -2.236 0.237
H11 1.242 -3.325 -0.620
H12 2.222 0.163 0.137
H13 1.307 2.285 -0.364
H14 -0.929 2.614 -1.288
H15 -2.815 1.896 -0.201
H16 -1.311 -0.090 1.405
H17 -2.951 0.340 1.422

Bonds of each atom but hydrogen, with their lengths:
C1: S2 1.791, H9 1.088, H10 1.089, H11 1.086
S2: C1 1.791, O3 1.498, C4 1.764
O3: S2 1.498
C4: S2 1.764, C5 1.347, H12 1.083
C5: C4 1.347, C6 1.451, H13 1.086
C6: C5 1.451, C7 1.356, H14 1.081
C7: C6 1.356, N8 1.359, H15 1.083
N8: C7 1.359, H16 1.014, H17 1.001

Double bonds: S2=O3, C4=C5, C6=C7

C4=C5 Z: S2 and C6 on the same side
C6=C7 Z: C5 and N8 on the same side

SMILES: C[S@@](=O)/C=C\C=C/N

atom x y z
C1 -2.023 0.029 1.788
S2 -0.377 0.724 2.015
O3 0.356 -0.209 2.896
C4 0.167 0.408 0.336
C5 -0.283 1.196 -0.725
C6 0.207 0.903 -1.983
N7 1.085 -0.082 -2.225
C8 1.497 -0.799 -1.194
O9 2.378 -1.785 -1.438
C10 1.080 -0.599 0.127
H11 -2.541 0.137 2.737
H12 -1.912 -1.021 1.527
H13 -2.546 0.576 1.005
H14 -0.978 2.011 -0.578
H15 -0.104 1.478 -2.844
H16 2.545 -1.769 -2.387
H17 1.452 -1.199 0.945

Bonds of each atom but hydrogen, with their lengths:
C1: S2 1.801, H11 1.087, H12 1.088, H13 1.089
S2: C1 1.801, O3 1.478, C4 1.793
O3: S2 1.478
C4: S2 1.793, C5 1.396, C10 1.375
C5: C4 1.396, C6 1.381, H14 1.081
C6: C5 1.381, N7 1.342, H15 1.081
N7: C6 1.342, C8 1.322
C8: N7 1.322, O9 1.345, C10 1.400
O9: C8 1.345, H16 0.964
C10: C4 1.375, C8 1.400, H17 1.081

Double bond: S2=O3
Aromatic bonds: C4:C5, C4:C10, C5:C6, C6:N7, N7:C8, C8:C10

SMILES: C[S@@](=O)c1ccnc(O)c1

atom x y z
C1 -2.185 1.370 3.524
C2 -1.507 1.775 2.297
C3 -0.946 2.126 1.288
C4 -0.261 2.516 0.066
Cl5 0.760 3.972 0.384
C6 0.611 1.409 -0.510
C7 -0.204 0.191 -0.927
C8 0.677 -0.909 -1.476
C9 0.043 -2.279 -1.806
C10 1.328 -2.951 -1.274
C11 1.632 -1.646 -0.507
H12 -1.651 1.748 4.394
H13 -2.234 0.286 3.599
H14 -3.200 1.762 3.550
H15 -0.986 2.845 -0.676
H16 1.147 1.814 -1.370
H17 1.355 1.129 0.239
H18 -0.761 -0.189 -0.068
H19 -0.943 0.484 -1.681
H20 1.240 -0.547 -2.339
H21 -0.254 -2.473 -2.835
H22 -0.804 -2.473 -1.146
H23 2.048 -3.112 -2.074
H24 1.224 -3.867 -0.700
H25 1.205 -1.670 0.497
H26 2.666 -1.313 -0.447

Bonds of each atom but hydrogen, with their lengths:
C1: C2 1.459, H12 1.089, H13 1.088, H14 1.088
C2: C1 1.459, C3 1.207
C3: C2 1.207, C4 1.454
C4: C3 1.454, Cl5 1.807, C6 1.522, H15 1.088
Cl5: C4 1.807
C6: C4 1.522, C7 1.524, H16 1.091, H17 1.092
C7: C6 1.524, C8 1.512, H18 1.092, H19 1.096
C8: C7 1.512, C9 1.545, C11 1.547, H20 1.092
C9: C8 1.545, C10 1.545, H21 1.088, H22 1.091
C10: C9 1.545, C11 1.544, H23 1.088, H24 1.086
C11: C8 1.547, C10 1.544, H25 1.091, H26 1.088

Triple bond: C2#C3

C4 [C@@H]: H15, Cl5, C6 clockwise seen from C3

SMILES: CC#C[C@@H](Cl)CCC1CCC1

atom x y z
C1 1.383 -0.356 -1.598
S2 -0.405 -0.267 -1.646
O3 -0.914 -1.605 -1.202
C4 -0.658 0.861 -0.245
P5 -0.284 0.079 1.349
O6 1.152 -0.104 1.556
O7 -0.970 1.022 2.421
O8 -1.224 -1.164 1.368
H9 1.718 -0.639 -0.604
H10 1.658 -1.099 -2.342
H11 1.779 0.619 -1.883
H12 -1.706 1.153 -0.281
H13 -0.032 1.739 -0.401
H14 -0.309 1.373 3.024
H15 -1.189 -1.610 0.484

Bonds of each atom but hydrogen, with their lengths:
C1: S2 1.791, H9 1.086, H10 1.087, H11 1.090
S2: C1 1.791, O3 1.499, C4 1.816
O3: S2 1.499
C4: S2 1.816, P5 1.814, H12 1.089, H13 1.090
P5: C4 1.814, O6 1.462, O7 1.584, O8 1.559
O6: P5 1.462
O7: P5 1.584, H14 0.961
O8: P5 1.559, H15 0.991

Double bonds: S2=O3, P5=O6

SMILES: C[S@@](=O)CP(=O)(O)O